## Enthalpies of isomers (calculated, gas phase, 298.15 K)

### C12H18N4OS (±0.3 kcal/mol)

isomer: relative enthalpy (kcal/mol)
O=C(Nc1ncns1)[C@]12CCCC[C@@H]1CCNC2: 0.0
O=C(Nc1ncns1)[C@]12CCCC[C@H]1CCNC2: 3.7

### C13H12 (±0.2 kcal/mol)

C#CC(=C)/C=C/Cc1ccccc1: 0.0
C#CC(=C)/C=C\Cc1ccccc1: 3.7

### C10H10O2 (±0.2 kcal/mol)

c1cc([C@H]2CO2)cc([C@H]2CO2)c1: 0.0
c1cc([C@H]2CO2)cc([C@@H]2CO2)c1: 0.0

### C13H27N3O2 (±0.8 kcal/mol)

CC[C@H]([C@H]1CCC[C@H]2CCN[C@H]2O1)[C@](C)(N)NO: 0.0
CN[C@H]1C[C@H](/C=N\O)[C@@H](N(C)O)[C@@H](C(C)(C)C)C1: 38.2

### C13H26N2 (±0.7 kcal/mol)

CC(C)(C)[C@H]1CNCC[C@@H]2CCNC[C@@H]21: 0.0
CC(C)(C)[C@]1(CC[C@@H]2CCN2)CCCN1: 15.8

### C14H11N5O4 (±0.3 kcal/mol)

C#C[C@H]1N[C@@H]1OCc1cnncc1Oc1cc([N+](=O)[O-])ccn1: 0.0
C#C[C@H]1N[C@H]1OCc1cnncc1Oc1cc([N+](=O)[O-])ccn1: 0.2

### C6H10S3 (±0.19 kcal/mol)

C1CS[C@H]2SCS[C@@H]2C1: 0.0
C1CS[C@H]2SCS[C@H]2C1: 4.8

### C10H12F2N2O (±0.7 kcal/mol)

N[C@H](C(=O)NCc1ccccc1)C(F)F: 0.0
N[C@H](C(=O)NCCF)c1ccc(F)cc1: 8.0